**Isomers (calculated, gas phase, 298.15 K)**

C13H15N (±0.6 kcal/mol):

isomer: relative enthalpy (kcal/mol)
C(=C\[C@@H]1C[C@H]1C1CC1)/c1ccncc1: 58.5
Nc1ccc(C#CCC2CCC2)cc1: 53.5
C=C(C)/C=C/[C@@H]1C[C@H]1c1ccncc1: 46.1
C=C(/C=C/c1ccncc1)C1CCC1: 45.5
C=C(/C=C/C1CC1)c1ccc(N)cc1: 41.6
C#C[C@H]1CC[C@@H](c2ccncc2)CC1: 39.8
N#C[C@@H]1CC[C@H](Cc2ccccc2)C1: 5.3
N#C[C@@H]1CCC[C@@H]1Cc1ccccc1: 4.3
N#C[C@@H]1CCCC[C@H]1c1ccccc1: 0.7
N#C[C@@H]1CCC[C@@H](c2ccccc2)C1: 0.2
N#Cc1ccc(C2CCCCC2)cc1 ((4-cyanophenyl)cyclohexane): 0.0
N#C[C@H]1CC[C@@H](c2ccccc2)CC1: 0.0

C4H5BrF3N (±0.19 kcal/mol):

FC(F)(F)C/C=N\CBr: 2.7
FC(F)(F)C/C=N/CBr: 0.0

C8H10OS (±0.2 kcal/mol):

CC#C[C@@H](C=O)/C=C\SC: 0.3
CC#C[C@@H](C=O)/C=C/SC: 0.0

C8H10O4 (±0.5 kcal/mol):

CC#CCOC(=O)COC(C)=O: 24.3
C#C[C@@H](COC(C)=O)OC(C)=O: 22.4
C=C[C@@H]1C(=O)OC[C@H]1C(=O)OC: 0.0

C16H28N2O3S (±0.3 kcal/mol):

CCO[C@@H]1CCCC[C@H](C)[C@H]1CCn1ccc(S(C)(=O)=O)n1: 1.4
CCO[C@@H]1CCCC[C@@H](C)[C@@H]1CCn1ccc(S(C)(=O)=O)n1: 0.7
CCO[C@@H]1CCCC[C@H](C)[C@@H]1CCn1ccc(S(C)(=O)=O)n1: 0.6
CCO[C@@H]1CCCC[C@@H](C)[C@H]1CCn1ccc(S(C)(=O)=O)n1: 0.0

C5H11F3N2O (±0.5 kcal/mol):

CN(C)[C@@H](N)COC(F)(F)F: 4.7
CN(C)C[C@@H](N)OC(F)(F)F: 0.0

C10H20F2N2 (±0.2 kcal/mol):

CNC[C@@H](C(F)F)[C@H]1CNC[C@H](C)C1: 2.0
CNC[C@@H](C(F)F)[C@@H]1CNC[C@@H](C)C1: 1.7
CNC[C@@H](C(F)F)[C@@H]1CNC[C@H](C)C1: 0.9
CNC[C@@H](C(F)F)[C@H]1CNC[C@@H](C)C1: 0.0

C16H24N4 (±0.3 kcal/mol):

C(=N/[C@@]12CCCCCC[C@@H]1CCCC2)/c1ccnnn1: 12.4
C(=N/[C@@]12CCCCCC[C@H]1CCCC2)/c1ccnnn1: 10.2
C(=N\[C@@]12CCCCCC[C@@H]1CCCC2)/c1ccnnn1: 4.0
C(=N\[C@@]12CCCCCC[C@H]1CCCC2)/c1ccnnn1: 0.0